Enthalpies of isomers of C8H9F4N2OP (calculated, gas phase, 298.15 K, from a machine-learned potential, ±0.3 kcal/mol)

isomer	relative enthalpy (kcal/mol)
C[C@@H](O)[P@@](C)c1nncc(C(F)(F)F)c1F	0.7
C[C@@H](O)[P@](C)c1nncc(C(F)(F)F)c1F	0.0